## Acidities, calculated (isolated molecules, 298.15 K, ±2 kJ/mol)

### O=C(NOC(F)(F)F)NB(O)O

ion formed,atom,deprotonation enthalpy (kJ/mol)
O=C([N-]OC(F)(F)F)NB(O)O,N,1374.2
O=C(NOC(F)(F)F)NB([O-])O,O,1402.2
O=C([N-]B(O)O)NOC(F)(F)F,N,1428.7

### NCCOc1cccc([N+](=O)[O-])c1

ion formed,atom,deprotonation enthalpy (kJ/mol)
[NH-]CCOc1cccc([N+](=O)[O-])c1,N,1591.9

### CCc1c(C=O)ccc2cccc(NCc3ccccc3)c12

ion formed,atom,deprotonation enthalpy (kJ/mol)
CCc1c(C=O)ccc2cccc([N-]Cc3ccccc3)c12,N,1430.0

### CC(=O)Oc1cccc(S(=O)(=O)NCO)c1

ion formed,atom,deprotonation enthalpy (kJ/mol)
CC(=O)Oc1cccc(S(=O)(=O)[N-]CO)c1,N,1406.1
[CH2-]C(=O)Oc1cccc(S(=O)(=O)NCO)c1,C,1437.0

### CCC(N)C(=O)OCOC

ion formed,atom,deprotonation enthalpy (kJ/mol)
CC[C-](N)C(=O)OCOC,C,1533.3
CCC([NH-])C(=O)OCOC,N,1595.1